Conformers (computed, gas phase, atoms numbered as in the SMILES, hydrogens last, ±0.1 kcal/mol):

C=CCC(=O)/C=C\CCN

conformer: shape | ΔE (kcal/mol)
1: C1-C2-C3-C4 -129°; C2-C3-C4-O5 -7°; C3-C4-C6-C7 -160°; C6-C7-C8-C9 -102°; C7-C8-C9-N10 63° | 0.00
2: C1-C2-C3-C4 -128°; C2-C3-C4-O5 -4°; C3-C4-C6-C7 162°; C6-C7-C8-C9 101°; C7-C8-C9-N10 -63° | 0.07
3: C1-C2-C3-C4 -131°; C2-C3-C4-O5 -9°; C3-C4-C6-C7 -169°; C6-C7-C8-C9 -102°; C7-C8-C9-N10 59° | 0.45
4: C1-C2-C3-C4 129°; C2-C3-C4-O5 3°; C3-C4-C6-C7 -167°; C6-C7-C8-C9 -86°; C7-C8-C9-N10 179° | 0.55
5: C1-C2-C3-C4 -115°; C2-C3-C4-O5 -102°; C3-C4-C6-C7 165°; C6-C7-C8-C9 91°; C7-C8-C9-N10 61° | 0.86

O=C(Oc1ccccc1)C(=O)Oc1ccccc1

1: O1-C2-O3-C4 -1°; C2-O3-C4-C5 -66°; O1-C2-C10-O11 -158°; C2-C10-O12-C13 -180°; C10-O12-C13-C14 -65° | 0.00
2: O1-C2-O3-C4 -2°; C2-O3-C4-C5 -125°; O1-C2-C10-O11 167°; C2-C10-O12-C13 178°; C10-O12-C13-C14 -66° | 0.01
3: O1-C2-O3-C4 -1°; C2-O3-C4-C5 -79°; O1-C2-C10-O11 -56°; C2-C10-O12-C13 -178°; C10-O12-C13-C14 -63° | 0.47
4: O1-C2-O3-C4 174°; C2-O3-C4-C5 -70°; O1-C2-C10-O11 -72°; C2-C10-O12-C13 175°; C10-O12-C13-C14 -79° | 1.25

C=CC1CCN(C2CC2)CC1

1: C1-C2-C3-C4 -119°; C5-N6-C7-C8 -153°; C2 on C3 equatorial; C7 on N6 equatorial | 0.00
2: C1-C2-C3-C4 1°; C5-N6-C7-C8 -83°; C2 on C3 equatorial; C7 on N6 equatorial | 0.37
3: C1-C2-C3-C4 -9°; C5-N6-C7-C8 84°; C2 on C3 axial; C7 on N6 equatorial | 2.05
4: C1-C2-C3-C4 -121°; C5-N6-C7-C8 150°; C2 on C3 equatorial; C7 on N6 equatorial | 4.44
5: C1-C2-C3-C4 -118°; C5-N6-C7-C8 -52°; C2 on C3 axial; C7 on N6 equatorial | 6.31

CS(=O)(=O)CSSCCF

1: C1-S2-C5-S6 60°; S2-C5-S6-S7 92°; C5-S6-S7-C8 -91°; S6-S7-C8-C9 -153°; S7-C8-C9-F10 -62° | 0.00
2: C1-S2-C5-S6 59°; S2-C5-S6-S7 79°; C5-S6-S7-C8 93°; S6-S7-C8-C9 -91°; S7-C8-C9-F10 67° | 0.03
3: C1-S2-C5-S6 -92°; S2-C5-S6-S7 69°; C5-S6-S7-C8 -97°; S6-S7-C8-C9 169°; S7-C8-C9-F10 -68° | 0.55
4: C1-S2-C5-S6 -56°; S2-C5-S6-S7 96°; C5-S6-S7-C8 87°; S6-S7-C8-C9 70°; S7-C8-C9-F10 66° | 0.58
5: C1-S2-C5-S6 89°; S2-C5-S6-S7 -77°; C5-S6-S7-C8 117°; S6-S7-C8-C9 -74°; S7-C8-C9-F10 -64° | 0.77

FC(F)[C@H]1CCC[C@H]1COc1ccccc1Oc1cccnc1

1: F1-C2-C4-C5 61°; C7-C8-C9-O10 61°; C8-C9-O10-C11 -172°; C9-O10-C11-C12 -5°; C15-C16-O17-C18 -110° | 0.00
2: F1-C2-C4-C5 -55°; C7-C8-C9-O10 52°; C8-C9-O10-C11 -178°; C9-O10-C11-C12 -3°; C15-C16-O17-C18 -109° | 1.72
3: F1-C2-C4-C5 -179°; C7-C8-C9-O10 64°; C8-C9-O10-C11 -177°; C9-O10-C11-C12 -104°; C15-C16-O17-C18 -109° | 2.10
4: F1-C2-C4-C5 62°; C7-C8-C9-O10 -64°; C8-C9-O10-C11 171°; C9-O10-C11-C12 9°; C15-C16-O17-C18 -118° | 2.61

FC(F)[C@H]1CCC[C@@H]1COc1ccccc1Oc1cccnc1

1: F1-C2-C4-C5 179°; C7-C8-C9-O10 -61°; C8-C9-O10-C11 -176°; C9-O10-C11-C12 -15°; C15-C16-O17-C18 116° | 0.00
2: F1-C2-C4-C5 62°; C7-C8-C9-O10 -58°; C8-C9-O10-C11 -177°; C9-O10-C11-C12 -9°; C15-C16-O17-C18 116° | 1.33
3: F1-C2-C4-C5 -58°; C7-C8-C9-O10 -60°; C8-C9-O10-C11 176°; C9-O10-C11-C12 0°; C15-C16-O17-C18 -116° | 2.51
4: F1-C2-C4-C5 60°; C7-C8-C9-O10 58°; C8-C9-O10-C11 -174°; C9-O10-C11-C12 -7°; C15-C16-O17-C18 119° | 3.06
5: F1-C2-C4-C5 -58°; C7-C8-C9-O10 174°; C8-C9-O10-C11 -160°; C9-O10-C11-C12 -46°; C15-C16-O17-C18 125° | 3.68